Vibrations, computed (gas phase, harmonic)

C(=C/[C@@H]1CO1)/c1cccc(-c2cccs2)c1, C14H12OS

Frequencies (harmonic, cm-1): 16, 30, 51, 74, 104, 129, 178, 219, 266, 286, 322, 342, 389, 438, 475, 510, 528, 579, 614, 635, 683, 693, 707, 714, 759, 766, 811, 824, 836, 846, 871, 891, 917, 926, 935, 956, 990, 995, 1014, 1033, 1075, 1100, 1100, 1113, 1124, 1160, 1183, 1191, 1199, 1245, 1265, 1283, 1289, 1310, 1348, 1371, 1390, 1456, 1468, 1481, 1518, 1529, 1573, 1626, 1648, 1695, 3108, 3149, 3165, 3173, 3178, 3184, 3190, 3203, 3204, 3213, 3227, 3256
Zero-point energy: 576 kJ/mol
Entropy at 298.15 K (vibrations below 60 cm^-1 counted as 60): 496.2 J/(mol K)
Rotational constants (GHz): 0.699, 0.296, 0.222

C(=C\[C@@H]1CO1)/c1cccc(-c2cccs2)c1, C14H12OS

Frequencies (harmonic, cm-1): 10, 33, 61, 72, 102, 109, 142, 195, 257, 267, 314, 361, 398, 425, 457, 505, 525, 572, 618, 628, 660, 700, 706, 713, 763, 797, 810, 842, 849, 865, 878, 904, 916, 917, 924, 969, 992, 1001, 1014, 1024, 1069, 1073, 1100, 1101, 1113, 1164, 1176, 1188, 1202, 1244, 1274, 1280, 1310, 1323, 1342, 1352, 1384, 1428, 1458, 1483, 1520, 1524, 1574, 1624, 1652, 1706, 3110, 3128, 3161, 3166, 3178, 3181, 3190, 3204, 3210, 3211, 3225, 3255
Zero-point energy: 575 kJ/mol
Entropy at 298.15 K (vibrations below 60 cm^-1 counted as 60): 502.1 J/(mol K)
Rotational constants (GHz): 0.949, 0.219, 0.182

C(=C/[C@@H]1CO1)/c1cccc(C2CC2)c1, C13H14O

Frequencies (harmonic, cm-1): 30, 44, 67, 96, 127, 165, 202, 238, 313, 341, 353, 391, 436, 508, 522, 543, 621, 688, 707, 716, 757, 795, 811, 826, 834, 860, 899, 906, 935, 944, 957, 963, 988, 992, 1014, 1052, 1079, 1085, 1100, 1108, 1122, 1133, 1160, 1179, 1184, 1188, 1209, 1224, 1249, 1266, 1290, 1311, 1353, 1374, 1418, 1468, 1471, 1477, 1510, 1528, 1535, 1628, 1654, 1687, 3109, 3141, 3145, 3148, 3152, 3169, 3174, 3176, 3180, 3181, 3200, 3204, 3229, 3242
Zero-point energy: 617 kJ/mol
Entropy at 298.15 K (vibrations below 60 cm^-1 counted as 60): 466.2 J/(mol K)
Rotational constants (GHz): 0.874, 0.560, 0.366

C(=C\[C@@H]1CO1)/c1cccc(C2CC2)c1, C13H14O

Frequencies (harmonic, cm-1): 21, 44, 83, 86, 114, 155, 181, 228, 264, 294, 342, 404, 452, 478, 525, 557, 612, 668, 705, 748, 796, 798, 809, 830, 843, 872, 893, 907, 915, 938, 960, 975, 989, 1000, 1014, 1051, 1064, 1071, 1075, 1101, 1122, 1133, 1164, 1176, 1188, 1195, 1207, 1224, 1261, 1277, 1302, 1325, 1344, 1352, 1399, 1428, 1473, 1476, 1520, 1523, 1532, 1633, 1652, 1705, 3109, 3128, 3144, 3148, 3159, 3162, 3167, 3171, 3173, 3186, 3201, 3210, 3231, 3244
Zero-point energy: 616 kJ/mol
Entropy at 298.15 K (vibrations below 60 cm^-1 counted as 60): 471.2 J/(mol K)
Rotational constants (GHz): 1.889, 0.271, 0.245